# Calculated geometry (gas phase, Å, at the energy minimum)

41
C16H22N2O
H -0.497 0.935 -4.030
H -1.220 -0.518 -3.365
H -2.235 -3.436 0.540
H 0.538 -2.263 0.902
C -0.235 -2.683 0.255
C 2.654 -0.483 2.500
H -1.222 -2.028 -1.552
H 2.554 -1.535 2.739
H -2.229 0.376 1.656
C 3.916 1.380 2.508
H 0.686 3.208 1.171
C 2.879 2.086 1.925
H 0.040 -3.724 0.072
C 1.699 1.394 1.635
H 2.977 3.137 1.696
H -0.721 -0.534 1.829
H 0.498 -2.306 -1.730
H 1.184 -0.333 -2.705
O -2.295 -1.469 0.842
C -1.844 1.285 -2.374
H -1.443 2.290 -2.207
C 0.420 0.261 -2.198
H 4.854 1.864 2.748
C -2.219 0.639 -1.046
N 1.593 0.092 1.938
C 0.077 -0.410 -0.863
H 0.977 -0.388 -0.248
H -2.706 -0.318 -1.233
C -1.579 -2.682 0.973
H -2.949 1.256 -0.513
H 0.864 1.241 -1.999
H -1.135 2.577 0.039
H -2.737 1.403 -2.990
C -0.258 -1.895 -1.056
H -1.441 -2.923 2.033
C -1.545 -0.310 1.151
C -0.495 1.748 0.330
N 3.821 0.081 2.806
C -1.014 0.397 -0.116
C 0.585 2.137 1.033
C -0.794 0.452 -3.098

Structure: C(=C/[C@@]12CCCC[C@@H]1CCCOC2)/c1ccncn1

41
C16H22N2O
N 1.478 3.563 -3.205
H -2.091 -2.939 0.955
C 1.742 -0.296 2.505
C -1.802 -0.806 -1.770
C 1.091 -1.546 3.081
C 1.741 -0.336 0.983
H -2.422 -1.226 0.851
C 0.540 -0.714 -1.135
H -1.215 -2.858 -1.439
C 0.328 -0.478 0.375
H -0.265 4.546 -3.700
C 0.141 2.489 -1.056
H -0.959 -0.921 2.900
C 2.018 2.735 -2.313
H 0.770 -1.777 -1.269
H 0.296 -2.577 0.679
H -2.370 -0.047 -1.219
C -0.316 -1.723 2.525
H 1.694 -2.419 2.812
H -2.914 -2.509 -1.228
C -0.582 1.946 0.102
C -1.912 -2.126 -1.023
H -2.251 -0.905 -2.758
H -1.326 2.627 0.502
H -1.169 0.624 1.535
H -0.753 -2.656 2.888
H 3.060 2.483 -2.464
C -0.335 -1.737 0.996
H 2.200 0.560 0.565
C -0.499 0.743 0.690
N 1.430 2.185 -1.251
H 1.404 -0.145 -1.464
H -1.553 3.633 -1.758
C -0.518 3.369 -1.918
H 1.202 0.591 2.847
C 0.195 3.872 -2.989
C -1.749 -2.011 0.490
H 2.332 -1.197 0.650
O -0.491 -0.315 -2.010
H 2.767 -0.200 2.867
H 1.064 -1.501 4.171

Structure: C(=C/[C@@]12CCCC[C@H]1CCCOC2)/c1ccncn1